## Calculated reaction thermochemistry (gas phase, 298.15 K, from a machine-learned potential, ±0.03 eV)

reaction	type	ΔH (eV)
C=Cc1cccc(CCC(C)=O)c1 + O → CC(=O)CCc1cccc(CCO)c1	addition of water to the C=C bond	-0.334
C=Cc1cccc(CCC(C)=O)c1 + ClCl → C=Cc1cc(CCC(C)=O)ccc1Cl + Cl	chlorination of the aromatic ring	-1.258
C=Cc1cccc(CCC(C)=O)c1 + [H][H] → CCc1cccc(CCC(C)=O)c1	hydrogenation of the C=C bond	-1.231
C=Cc1cccc(CCC(C)=O)c1 + C#N → C=Cc1cccc(CCC(C)(O)C#N)c1	addition of hydrogen cyanide to the carbonyl group	-0.455
C=Cc1cccc(CCCC)c1 + C → C=Cc1cccc(CC)c1 + CCC	exchange of groups with methane	0.131
C=Cc1cccc(CCCC)c1 + ClCl → C=Cc1ccc(Cl)c(CCCC)c1 + Cl	chlorination of the aromatic ring	-1.310
C=Cc1cccc(CCCC)c1 + C → C=Cc1cccc(CCC)c1 + CC	exchange of groups with methane	0.117
C=Cc1cccc(CCCC)c1 + BrBr → CCCCc1cccc(C(Br)CBr)c1	addition of bromine to the C=C bond	-1.181
C=Cc1cccc(CCCN)c1 + C=CC=C → NCCCc1cccc(C2CC=CCC2)c1	Diels-Alder reaction with 1,3-butadiene	-1.634
C=Cc1cccc(CCCN)c1 + [H][H] → CCc1cccc(CCCN)c1	hydrogenation of the C=C bond	-1.220
C=Cc1cccc(CCCN)c1 + ClCl → C=Cc1ccc(Cl)c(CCCN)c1 + Cl	chlorination of the aromatic ring	-1.317
C=Cc1cccc(CCCN)c1 + Br → CC(Br)c1cccc(CCCN)c1	addition of hydrogen bromide to the C=C bond	-0.745
C=Cc1cccc(CCCc2ccccc2)c1 + O[N+](=O)[O-] → C=Cc1cccc(CCCc2ccc([N+](=O)[O-])cc2)c1 + O	nitration of the aromatic ring with nitric acid	-1.385
C=Cc1cccc(CCCc2ccccc2)c1 + C → C=Cc1cccc(CC)c1 + CCc1ccccc1	exchange of groups with methane	0.206
C=Cc1cccc(CCCc2ccccc2)c1 + Cl → CC(Cl)c1cccc(CCCc2ccccc2)c1	addition of hydrogen chloride to the C=C bond	-0.639
C=Cc1cccc(CCCc2ccccc2)c1 + C=CC=C → C1=CCC(c2cccc(CCCc3ccccc3)c2)CC1	Diels-Alder reaction with 1,3-butadiene	-1.606
C=Cc1cccc(CCN(C)C)c1 + ClCl → C=Cc1cccc(CCN(C)C)c1Cl + Cl	chlorination of the aromatic ring	-1.261
C=Cc1cccc(CCN(C)C)c1 + ClCl → C=Cc1cccc(CCN(C)CCl)c1 + Cl	chlorination of a saturated carbon	-1.493
C=Cc1cccc(CCN(C)C)c1 + O → CC(O)c1cccc(CCN(C)C)c1	addition of water to the C=C bond	-0.423
C=Cc1cccc(CCN(C)C)c1 + Cl → CN(C)CCc1cccc(CCCl)c1	addition of hydrogen chloride to the C=C bond	-0.564
C=Cc1cccc(CCN)c1 + [H][H] → CCc1cccc(CCN)c1	hydrogenation of the C=C bond	-1.221
C=Cc1cccc(CCN)c1 + ClCl → C=Cc1cccc(CC(N)Cl)c1 + Cl	chlorination of a saturated carbon	-1.562
C=Cc1cccc(CCN)c1 + O → CC(O)c1cccc(CCN)c1	addition of water to the C=C bond	-0.422
C=Cc1cccc(CCN)c1 + ClCl → C=Cc1cccc(CCN)c1Cl + Cl	chlorination of the aromatic ring	-1.247